Computed bonds broken and formed (gas phase, 298.15 K, bond dissociation enthalpies in kJ/mol, from a machine-learned potential, ±3 kJ/mol)

O=Cc1cc2ccc(C3CC3)cc2o1 + OO → O=C(O)c1cc2ccc(C3CC3)cc2o1 + O; broken C-H in O=Cc1cc2ccc(C3CC3)cc2o1 382, O-O in OO 210; formed C-O in O=C(O)c1cc2ccc(C3CC3)cc2o1 454, H-O in O 496; ΔH 592 - 950 = -358 kJ/mol